# Conformers, computed (isolated molecules, atoms numbered as in the SMILES, hydrogens last, ±0.4 kJ/mol)

## N#C[C@@H]1CC[C@H]1S

| conformer | shape | ΔE (kJ/mol) |
| --- | --- | --- |
| 1 | C5-C6-S7-H14 -175° | 0.0 |
| 2 | C5-C6-S7-H14 -84° | 4.0 |
| 3 | C5-C6-S7-H14 169° | 6.8 |
| 4 | C5-C6-S7-H14 -68° | 9.3 |
| 5 | C5-C6-S7-H14 43° | 9.4 |

## N#C[C@@H]1CC[C@@H]1[SiH3]

| conformer | shape | ΔE (kJ/mol) |
| --- | --- | --- |
| 1 | differs in other angles | 0.0 |
| 2 | differs in other angles | 3.4 |

## N#C[C@@H]1CC[C@H]1[SiH3]

| conformer | shape | ΔE (kJ/mol) |
| --- | --- | --- |
| 1 | differs in other angles | 0.0 |
| 2 | differs in other angles | 2.6 |

## N#C[C@@H]1CC[C@@H]1c1ccccc1

| conformer | shape | ΔE (kJ/mol) |
| --- | --- | --- |
| 1 | C5-C6-C7-C8 -35° | 0.0 |
| 2 | C5-C6-C7-C8 -18° | 3.4 |